## Bond dissociation enthalpies of CP(C)C1C(N)NCN1CC(F)(F)C(C)(C)C, computed (gas phase, 298.15 K, machine-learned potential, ±3 kJ/mol)

| bond | radicals formed | bond dissociation enthalpy (kJ/mol) |
| --- | --- | --- |
| C-F | CP(C)C1C(N)NCN1C[C](F)C(C)(C)C + [F] (fluorine atom) | 503 |
| C-H | [CH2]C(C)(C)C(F)(F)CN1CNC(N)C1P(C)C + [H] (hydrogen atom) | 430 |
| N-H | CP(C)C1C([NH])NCN1CC(F)(F)C(C)(C)C + [H] (hydrogen atom) | 425 |
| C-H | [CH2]P(C)C1C(N)NCN1CC(F)(F)C(C)(C)C + [H] (hydrogen atom) | 417 |
| N-H | CP(C)C1C(N)[N]CN1CC(F)(F)C(C)(C)C + [H] (hydrogen atom) | 394 |
| C-H | CP(C)C1C(N)N[CH]N1CC(F)(F)C(C)(C)C + [H] (hydrogen atom) | 394 |
| C-C | CP(C)C1C(N)NCN1C[C](F)F + C[C](C)C (tert-butyl radical) | 390 |
| C-H | CP(C)C1[C](N)NCN1CC(F)(F)C(C)(C)C + [H] (hydrogen atom) | 386 |
| C-H | CP(C)C1C(N)NCN1[CH]C(F)(F)C(C)(C)C + [H] (hydrogen atom) | 382 |
| C-C | C[C](C)C(F)(F)CN1CNC(N)C1P(C)C + [CH3] (methyl radical) | 365 |
| C-H | CP(C)[C]1C(N)NCN1CC(F)(F)C(C)(C)C + [H] (hydrogen atom) | 364 |
| C-C | [CH2]N1CNC(N)C1P(C)C + CC(C)(C)[C](F)F | 361 |
| C-N | CP(C)C1[CH]NCN1CC(F)(F)C(C)(C)C + [NH2] (amino radical) | 352 |
| C-N | CP(C)C1[N]CNC1N + [CH2]C(F)(F)C(C)(C)C | 330 |
| C-P | [CH3] (methyl radical) + C[P]C1C(N)NCN1CC(F)(F)C(C)(C)C | 316 |
| C-P | C[P]C + CC(C)(C)C(F)(F)CN1[CH]C(N)NC1 | 274 |